# Conformers of C[Si](C)(C)/C=C\OC[Si](C)(C)C (computed, gas phase, atoms numbered as in the SMILES, hydrogens last, ±0.4 kJ/mol)

{"conformer": "1", "shape": "C1-Si2-C5-C6 -65°; C5-C6-O7-C8 179°; C6-O7-C8-Si9 175°; O7-C8-Si9-C10 177°", "energy_above_the_lowest_kj_per_mol": 0.00}
{"conformer": "2", "shape": "C1-Si2-C5-C6 -61°; C5-C6-O7-C8 162°; C6-O7-C8-Si9 174°; O7-C8-Si9-C10 -65°", "energy_above_the_lowest_kj_per_mol": 0.03}
{"conformer": "3", "shape": "C1-Si2-C5-C6 -175°; C5-C6-O7-C8 171°; C6-O7-C8-Si9 -86°; O7-C8-Si9-C10 63°", "energy_above_the_lowest_kj_per_mol": 4.19}
{"conformer": "4", "shape": "C1-Si2-C5-C6 62°; C5-C6-O7-C8 172°; C6-O7-C8-Si9 -91°; O7-C8-Si9-C10 -62°", "energy_above_the_lowest_kj_per_mol": 4.26}
{"conformer": "5", "shape": "C1-Si2-C5-C6 175°; C5-C6-O7-C8 -169°; C6-O7-C8-Si9 92°; O7-C8-Si9-C10 66°", "energy_above_the_lowest_kj_per_mol": 4.28}